## Vibrations of C=C(CO/C=C\N)CC(=O)O, C7H11NO3 (computed, gas phase, harmonic)

Vibrational wavenumbers, cm⁻¹: 28, 35, 56, 81, 109, 166, 200, 271, 317, 355, 358, 401, 482, 502, 537, 595, 650, 661, 696, 718, 728, 733, 868, 886, 903, 928, 963, 974, 1003, 1063, 1073, 1134, 1161, 1201, 1226, 1295, 1299, 1313, 1344, 1383, 1412, 1422, 1453, 1473, 1499, 1649, 1709, 1740, 1815, 3026, 3050, 3101, 3128, 3144, 3188, 3226, 3233, 3555, 3662, 3772
Zero-point energy: 4.895 eV
Entropy at 298.15 K (vibrations below 60 cm^-1 counted as 60): 454.1 J/(mol K)
Rotational constants (GHz): 1.330, 0.836, 0.632